**Computed conformers (isolated molecules, atoms numbered as in the SMILES, hydrogens last, ±0.1 kcal/mol)**

**[SiH3]CSCC1CC1**

conformer: shape | relative energy (kcal/mol)
1: Si1-C2-S3-C4 -177°; C2-S3-C4-C5 -67°; S3-C4-C5-C6 93° | 0.00
2: Si1-C2-S3-C4 -74°; C2-S3-C4-C5 -62°; S3-C4-C5-C6 95° | 0.09
3: Si1-C2-S3-C4 -177°; C2-S3-C4-C5 -67°; S3-C4-C5-C6 -150° | 0.38
4: Si1-C2-S3-C4 177°; C2-S3-C4-C5 -177°; S3-C4-C5-C6 -151° | 0.39
5: Si1-C2-S3-C4 -81°; C2-S3-C4-C5 -178°; S3-C4-C5-C6 -153° | 0.74

**C#C[C@H](c1ccccc1)c1ccc(C#N)cc1**

1: C2-C3-C4-C5 -61°; C2-C3-C10-C11 -172° | 0.00
2: C2-C3-C4-C5 -16°; C2-C3-C10-C11 57° | 0.14

**CSc1ncc2nc(OC(F)(F)F)c(SC)c(/C=N\O)c2n1**

1: C1-S2-C3-N4 -180°; N7-C8-O9-C10 0°; C8-O9-C10-F11 -62°; C8-C14-S15-C16 -55°; C14-C17-C18-N19 61° | 0.00
2: C1-S2-C3-N4 179°; N7-C8-O9-C10 4°; C8-O9-C10-F11 60°; C8-C14-S15-C16 -66°; C14-C17-C18-N19 -68° | 0.29
3: C1-S2-C3-N4 -179°; N7-C8-O9-C10 1°; C8-O9-C10-F11 180°; C8-C14-S15-C16 109°; C14-C17-C18-N19 113° | 1.04
4: C1-S2-C3-N4 0°; N7-C8-O9-C10 0°; C8-O9-C10-F11 62°; C8-C14-S15-C16 66°; C14-C17-C18-N19 66° | 1.43